**Effects of one substituent (computed, gas phase, 298.15 K, machine-learned potential, ±0.5 kcal/mol)**

**Bond dissociation enthalpy**

substituent: molecule | product | bond dissociation enthalpy (kcal/mol)
carboxy: C=Cc1cccc(C(=O)O)c1 | C=Cc1[c]ccc(C(=O)O)c1 + [H] | 112.3
2-oxopropyl: C=Cc1cccc(CC(C)=O)c1 | C=Cc1[c]ccc(CC(C)=O)c1 + [H] | 112.4
tert-butyl: C=Cc1cccc(C(C)(C)C)c1 | C=Cc1[c]ccc(C(C)(C)C)c1 + [H] | 112.4
2-hydroxyethyl: C=Cc1cccc(CCO)c1 | C=Cc1[c]ccc(CCO)c1 + [H] | 112.5
methylsulfonyl: C=Cc1cccc(S(C)(=O)=O)c1 | C=Cc1[c]ccc(S(C)(=O)=O)c1 + [H] | 112.6

**Deprotonation enthalpy**

substituent: molecule | product | deprotonation enthalpy (kcal/mol)
chloro: CC#Cc1ccc(Cl)[nH]1 | CC#Cc1ccc(Cl)[n-]1 | 342.6
aminomethyl: CC#Cc1ccc(CN)[nH]1 | CC#Cc1ccc(CN)[n-]1 | 350.5
isopropyl: CC#Cc1ccc(C(C)C)[nH]1 | CC#Cc1ccc(C(C)C)[n-]1 | 351.6
allyl: C=CCc1ccc(C#CC)[nH]1 | C=CCc1ccc(C#CC)[n-]1 | 351.9
H: CC#Cc1ccc[nH]1 | CC#Cc1ccc[n-]1 | 353.5

substituent: molecule | product | deprotonation enthalpy (kcal/mol)
acetyl: C=CCC(C=C)OC(=O)CC(C)=O | C=CCC(C=C)OC(=O)[CH-]C(C)=O | 340.2
2-thienyl: C=CCC(C=C)OC(=O)Cc1cccs1 | C=CCC(C=C)OC(=O)[CH-]c1cccs1 | 349.7
phenyl: C=CCC(C=C)OC(=O)Cc1ccccc1 | C=CCC(C=C)OC(=O)[CH-]c1ccccc1 | 350.2
methoxy: C=CCC(C=C)OC(=O)COC | C=CCC(C=C)OC(=O)[CH-]OC | 367.3
H: C=CCC(C=C)OC(C)=O | C=CCC(C=C)OC([CH2-])=O | 368.5